Enthalpies of isomers (calculated, isolated molecules, 298.15 K, ±1 kJ/mol)

C11H14O2S:

isomer: ΔH relative to the lowest isomer listed (kJ/mol)
- COC[C@@H]1CC[C@@H](c2cccs2)C1=O: 0
- COC[C@@H]1CC[C@H](c2cccs2)C1=O: 0

C12H14F3N:

- FC(F)(F)[C@@H]1CCC[C@@H](c2ccccc2)N1: 21
- FC(F)(F)[C@@H]1CCC[C@H](c2ccccc2)N1: 0